## Conformers, computed (gas phase, atoms numbered as in the SMILES, hydrogens last, machine-learned potential, ±0.4 kJ/mol)

### C/C=C\CCOC

conformer	shape	ΔE (kJ/mol)
1	C2-C3-C4-C5 -108°; C3-C4-C5-O6 -175°; C4-C5-O6-C7 -180°	0.0
2	C2-C3-C4-C5 -120°; C3-C4-C5-O6 -64°; C4-C5-O6-C7 179°	0.8
3	C2-C3-C4-C5 -114°; C3-C4-C5-O6 -64°; C4-C5-O6-C7 178°	1.0
4	C2-C3-C4-C5 -100°; C3-C4-C5-O6 69°; C4-C5-O6-C7 -179°	1.4
5	C2-C3-C4-C5 -108°; C3-C4-C5-O6 -173°; C4-C5-O6-C7 -74°	4.6

### C#CCNC(=O)[C@H](COC(C)=O)C(C)C

conformer	shape	ΔE (kJ/mol)
1	C2-C3-N4-C5 -137°; C3-N4-C5-O6 -4°; N4-C5-C7-C8 -107°; C5-C7-C8-O9 42°; C7-C8-O9-C10 71°	0.0
2	C2-C3-N4-C5 163°; C3-N4-C5-O6 -6°; N4-C5-C7-C8 -82°; C5-C7-C8-O9 144°; C7-C8-O9-C10 -75°; hydrogen bond N4-H···O12 2.21 Å	2.6
3	C2-C3-N4-C5 -151°; C3-N4-C5-O6 -6°; N4-C5-C7-C8 -114°; C5-C7-C8-O9 58°; C7-C8-O9-C10 -179°	6.1
4	C2-C3-N4-C5 -166°; C3-N4-C5-O6 1°; N4-C5-C7-C8 -127°; C5-C7-C8-O9 64°; C7-C8-O9-C10 79°	6.3
5	C2-C3-N4-C5 116°; C3-N4-C5-O6 10°; N4-C5-C7-C8 62°; C5-C7-C8-O9 -74°; C7-C8-O9-C10 179°	7.0